Electron affinities of radicals (computed, gas phase, 298.15 K, from a machine-learned potential, ±1.8 kJ/mol):

| radical | anion | electron affinity (kJ/mol) |
| --- | --- | --- |
| NC=C[CH]C(N)=O | NC=C[CH-]C(N)=O | 108 |
| [NH]C1C=COC=C1 | [NH-]C1C=COC=C1 | 114 |
| [NH]C=CCC(N)=O | [NH-]C=CCC(N)=O | 176 |
| [O]CCCCl | [O-]CCCCl | 209 |
| CC(C)(C)[CH]C(=O)Cl | CC(C)(C)[CH-]C(=O)Cl | 243 |
| [NH]C(=O)CC=CN | [NH-]C(=O)CC=CN | 293 |
| CC#CC(=S)[CH]C(=O)O | CC#CC(=S)[CH-]C(=O)O | 336 |
| CC#CC(=S)CC([O])=O | CC#CC(=S)CC(=O)[O-] | 368 |